Computed reaction enthalpies from bond strengths (isolated molecules, 298.15 K, bond dissociation enthalpies in kJ/mol, ±3 kJ/mol)

O=C(C=CC(O)c1ccc(Cl)cc1)C1CC1 + CCl (chloromethane) -> C (methane) + O=C(C=CC(O)c1ccc(Cl)cc1Cl)C1CC1
Broken: H-C in O=C(C=CC(O)c1ccc(Cl)cc1)C1CC1 470, C-Cl in CCl (chloromethane) 350
Formed: H-C in C (methane) 438, C-Cl in O=C(C=CC(O)c1ccc(Cl)cc1Cl)C1CC1 398
ΔH = 820 - 836 = -16 kJ/mol